Acidities, computed (gas phase, 298.15 K, machine-learned potential, ±0.5 kcal/mol):

C#CCC=CB(O)O:

ion formed: atom, deprotonation enthalpy (kcal/mol)
C#CCC=CB([O-])O: O, 354.9
[C-]#CCC=CB(O)O: C, 366.2

[O-][N+]#CC1CO1:

[O-][N+]#C[C-]1CO1: C, 369.8

C#CCSCO:

[C-]#CCSCO: C, 363.9

C#CC1CCN(CO)C1:

C#CC1CCN(C[O-])C1: O, 367.5
[C-]#CC1CCN(CO)C1: C, 376.4

CS(=O)CC=[N+]=[N-]:

CS(=O)[CH-]C=[N+]=[N-]: C, 364.2
[CH2-]S(=O)CC=[N+]=[N-]: C, 368.6

NCc1c[nH]c(F)n1:

NCc1c[n-]c(F)n1: N, 337.2
[NH-]Cc1c[nH]c(F)n1: N, 396.5

CS(=O)(=O)N1C=CCC1:

[CH2-]S(=O)(=O)N1C=CCC1: C, 362.7

CC(=O)CCC(=O)CF:

CC(=O)C[CH-]C(=O)CF: C, 350.3
CC(=O)[CH-]CC(=O)CF: C, 353.2
[CH2-]C(=O)CCC(=O)CF: C, 357.8
CC(=O)CCC(=O)[CH-]F: C, 359.4

N#CC1(O)CCCNC1:

N#CC1([O-])CCCNC1: O, 354.2
N#CC1(O)CCC[N-]C1: N, 367.2